Isomers (calculated, gas phase, 298.15 K, ±0.2 kcal/mol):

**C5H10FNO2**

{"isomer": "N[C@@](O)(CCF)[C@@H]1CO1", "relative_enthalpy_kcal_per_mol": 0.0}
{"isomer": "N[C@@](O)(CCF)[C@H]1CO1", "relative_enthalpy_kcal_per_mol": 0.3}

**C6H8F3NO**

{"isomer": "C=CO[C@@H](/C=C\\N)C(F)(F)F", "relative_enthalpy_kcal_per_mol": 0.0}
{"isomer": "C=CO[C@@H](/C=C/N)C(F)(F)F", "relative_enthalpy_kcal_per_mol": 0.5}

**C6H8O4**

{"isomer": "CC(=O)O/C=C(\\O)CC=O", "relative_enthalpy_kcal_per_mol": 0.0}
{"isomer": "CC(=O)O/C=C(/O)CC=O", "relative_enthalpy_kcal_per_mol": 1.7}

**C16H16O**

{"isomer": "c1ccc(C[C@@H]2C[C@@H]2Oc2ccccc2)cc1", "relative_enthalpy_kcal_per_mol": 0.6}
{"isomer": "c1ccc(C[C@@H]2C[C@H]2Oc2ccccc2)cc1", "relative_enthalpy_kcal_per_mol": 0.0}